## Proton affinities, computed (isolated molecules, 298.15 K, ±0.5 kcal/mol)

### COOCC(=O)CC=O

ion formed,atom,proton affinity (kcal/mol)
COOCC(=[OH+])CC=O,O,201.5

### CP(C)CC(=O)CO

ion formed,atom,proton affinity (kcal/mol)
C[PH+](C)CC(=O)CO,P,226.5
CP(C)CC(=[OH+])CO,O,205.0

### CSCC(=O)CC(=O)O

ion formed,atom,proton affinity (kcal/mol)
CSCC(=[OH+])CC(=O)O,O,207.2
C[SH+]CC(=O)CC(=O)O,S,200.6

### CSCC(=O)CC(N)=O

ion formed,atom,proton affinity (kcal/mol)
CSCC(=O)CC(N)=[OH+],O,216.3
C[SH+]CC(=O)CC(N)=O,S,206.4

### CSCC(=O)CC1CC1

ion formed,atom,proton affinity (kcal/mol)
CSCC(=[OH+])CC1CC1,O,207.8
C[SH+]CC(=O)CC1CC1,S,203.4

### CSCC(=O)CF

ion formed,atom,proton affinity (kcal/mol)
C[SH+]CC(=O)CF,S,197.9
CSCC(=[OH+])CF,O,194.6